## Torsional energies of CS(=O)(=O)[C@@H]1C=CCCC1 (calculated, isolated molecules, the rest relaxed at each angle, atoms numbered as in the SMILES, hydrogens last, ±0.4 kJ/mol)

{"c1_s2_c5_c6_angle_degrees": 0, "relative_energy_kj_per_mol": 20.3}
{"c1_s2_c5_c6_angle_degrees": 15, "relative_energy_kj_per_mol": 17.4}
{"c1_s2_c5_c6_angle_degrees": 30, "relative_energy_kj_per_mol": 9.7}
{"c1_s2_c5_c6_angle_degrees": 45, "relative_energy_kj_per_mol": 2.5}
{"c1_s2_c5_c6_angle_degrees": 60, "relative_energy_kj_per_mol": 0.0}
{"c1_s2_c5_c6_angle_degrees": 75, "relative_energy_kj_per_mol": 2.3}
{"c1_s2_c5_c6_angle_degrees": 90, "relative_energy_kj_per_mol": 8.2}
{"c1_s2_c5_c6_angle_degrees": 105, "relative_energy_kj_per_mol": 15.7}
{"c1_s2_c5_c6_angle_degrees": 120, "relative_energy_kj_per_mol": 21.8}
{"c1_s2_c5_c6_angle_degrees": 135, "relative_energy_kj_per_mol": 22.0}
{"c1_s2_c5_c6_angle_degrees": 150, "relative_energy_kj_per_mol": 15.7}
{"c1_s2_c5_c6_angle_degrees": 165, "relative_energy_kj_per_mol": 8.5}
{"c1_s2_c5_c6_angle_degrees": 180, "relative_energy_kj_per_mol": 4.5}
{"c1_s2_c5_c6_angle_degrees": 195, "relative_energy_kj_per_mol": 4.6}
{"c1_s2_c5_c6_angle_degrees": 210, "relative_energy_kj_per_mol": 8.1}
{"c1_s2_c5_c6_angle_degrees": 225, "relative_energy_kj_per_mol": 13.5}
{"c1_s2_c5_c6_angle_degrees": 240, "relative_energy_kj_per_mol": 17.6}
{"c1_s2_c5_c6_angle_degrees": 255, "relative_energy_kj_per_mol": 16.7}
{"c1_s2_c5_c6_angle_degrees": 270, "relative_energy_kj_per_mol": 11.6}
{"c1_s2_c5_c6_angle_degrees": 285, "relative_energy_kj_per_mol": 6.8}
{"c1_s2_c5_c6_angle_degrees": 300, "relative_energy_kj_per_mol": 5.5}
{"c1_s2_c5_c6_angle_degrees": 315, "relative_energy_kj_per_mol": 7.8}
{"c1_s2_c5_c6_angle_degrees": 330, "relative_energy_kj_per_mol": 12.7}
{"c1_s2_c5_c6_angle_degrees": 345, "relative_energy_kj_per_mol": 17.9}